## Calculated tautomeric equilibria (isolated molecules, 298.15 K, from a machine-learned potential, ±0.4 kcal/mol)

{"tautomer_a": "Nc1ncn(C=NO)n1", "tautomer_b": "N=c1ncn(C=NO)[nH]1", "delta_h_a_to_b_kcal_per_mol": 25.8, "delta_g_a_to_b_kcal_per_mol": 25.3}
{"tautomer_a": "Nc1ncn(C=NO)n1", "tautomer_b": "Nc1ncn(CN=O)n1", "delta_h_a_to_b_kcal_per_mol": 18.6, "delta_g_a_to_b_kcal_per_mol": 17.6}
{"tautomer_a": "Nc1ncn(C=NO)n1", "tautomer_b": "N=c1ncn(CN=O)[nH]1", "delta_h_a_to_b_kcal_per_mol": 43.5, "delta_g_a_to_b_kcal_per_mol": 42.9}
{"tautomer_a": "CS(=O)(=O)COC(=O)NCO", "tautomer_b": "CS(=O)(=O)COC(O)=NCO", "delta_h_a_to_b_kcal_per_mol": 20.1, "delta_g_a_to_b_kcal_per_mol": 19.5}
{"tautomer_a": "C=CCCC(C)C(=O)N=[N+]=[N-]", "tautomer_b": "C=CCCC(C)=C(O)N=[N+]=[N-]", "delta_h_a_to_b_kcal_per_mol": 18.8, "delta_g_a_to_b_kcal_per_mol": 18.8}
{"tautomer_a": "CCCC(=O)OCS(C)(=O)=O", "tautomer_b": "CCC=C(O)OCS(C)(=O)=O", "delta_h_a_to_b_kcal_per_mol": 25.9, "delta_g_a_to_b_kcal_per_mol": 25.8}
{"tautomer_a": "CSCC(=O)C=CCN(C)C", "tautomer_b": "CSC=C(O)C=CCN(C)C", "delta_h_a_to_b_kcal_per_mol": 4.7, "delta_g_a_to_b_kcal_per_mol": 4.7}
{"tautomer_a": "CC(C=O)c1ccco1", "tautomer_b": "CC(=CO)c1ccco1", "delta_h_a_to_b_kcal_per_mol": 0.8, "delta_g_a_to_b_kcal_per_mol": 1.6}